Conformers (computed, gas phase, atoms numbered as in the SMILES, hydrogens last, machine-learned potential, ±0.4 kJ/mol)

**CC(=O)Nc1cncc(CC#N)n1**

| conformer | shape | ΔE (kJ/mol) |
| --- | --- | --- |
| 1 | C1-C2-N4-C5 179°; C2-N4-C5-C6 -1°; C8-C9-C10-C11 117° | 0.0 |
| 2 | C1-C2-N4-C5 -178°; C2-N4-C5-C6 1°; C8-C9-C10-C11 67° | 1.9 |
| 3 | C1-C2-N4-C5 179°; C2-N4-C5-C6 2°; C8-C9-C10-C11 68° | 1.9 |
| 4 | C1-C2-N4-C5 -2°; C2-N4-C5-C6 176°; C8-C9-C10-C11 -1° | 11.8 |
| 5 | C1-C2-N4-C5 2°; C2-N4-C5-C6 171°; C8-C9-C10-C11 -132° | 12.7 |

**CC(=O)Nc1cncc(P(C)C)c1**

| conformer | shape | ΔE (kJ/mol) |
| --- | --- | --- |
| 1 | C1-C2-N4-C5 178°; C2-N4-C5-C6 -178°; C8-C9-P10-C11 176° | 0.0 |
| 2 | C1-C2-N4-C5 -177°; C2-N4-C5-C6 177°; C8-C9-P10-C11 51° | 3.5 |
| 3 | C1-C2-N4-C5 -177°; C2-N4-C5-C6 -2°; C8-C9-P10-C11 -51° | 5.3 |
| 4 | C1-C2-N4-C5 -178°; C2-N4-C5-C6 2°; C8-C9-P10-C11 -102° | 6.7 |
| 5 | C1-C2-N4-C5 -177°; C2-N4-C5-C6 -2°; C8-C9-P10-C11 129° | 6.9 |

**CC(=O)Nc1cncc2c1CCC2**

| conformer | shape | ΔE (kJ/mol) |
| --- | --- | --- |
| 1 | C1-C2-N4-C5 -174°; C2-N4-C5-C6 129° | 0.0 |
| 2 | C1-C2-N4-C5 177°; C2-N4-C5-C6 2° | 3.0 |
| 3 | C1-C2-N4-C5 2°; C2-N4-C5-C6 -50° | 8.9 |
| 4 | C1-C2-N4-C5 1°; C2-N4-C5-C6 111° | 12.0 |

**CC(=O)Nc1cnccc1Cn1ccnc1**

| conformer | shape | ΔE (kJ/mol) |
| --- | --- | --- |
| 1 | C1-C2-N4-C5 180°; C2-N4-C5-C6 128°; C9-C10-C11-N12 132°; C10-C11-N12-C13 -49° | 0.0 |
| 2 | C1-C2-N4-C5 -177°; C2-N4-C5-C6 127°; C9-C10-C11-N12 132°; C10-C11-N12-C13 130° | 4.4 |
| 3 | C1-C2-N4-C5 -171°; C2-N4-C5-C6 121°; C9-C10-C11-N12 22°; C10-C11-N12-C13 70° | 6.6 |
| 4 | C1-C2-N4-C5 -180°; C2-N4-C5-C6 26°; C9-C10-C11-N12 124°; C10-C11-N12-C13 -47° | 8.1 |
| 5 | C1-C2-N4-C5 180°; C2-N4-C5-C6 27°; C9-C10-C11-N12 122°; C10-C11-N12-C13 138° | 10.1 |

**CC(=O)Nc1cnccc1/N=C/[C@@H]1CC[C@@H]2CCC[C@@H]2C1**

| conformer | shape | ΔE (kJ/mol) |
| --- | --- | --- |
| 1 | C1-C2-N4-C5 -180°; C2-N4-C5-C6 -5°; C9-C10-N11-C12 42°; N11-C12-C13-C14 4°; C12 on C13 equatorial; C17 on C16 axial; C19 on C20 equatorial | 0.0 |
| 2 | C1-C2-N4-C5 -179°; C2-N4-C5-C6 -6°; C9-C10-N11-C12 42°; N11-C12-C13-C14 -119°; C12 on C13 equatorial; C17 on C16 axial; C19 on C20 equatorial | 0.3 |
| 3 | C1-C2-N4-C5 176°; C2-N4-C5-C6 -1°; C9-C10-N11-C12 42°; N11-C12-C13-C14 -129° | 13.2 |
| 4 | C1-C2-N4-C5 178°; C2-N4-C5-C6 6°; C9-C10-N11-C12 -42°; N11-C12-C13-C14 124° | 13.4 |
| 5 | C1-C2-N4-C5 177°; C2-N4-C5-C6 -4°; C9-C10-N11-C12 43°; N11-C12-C13-C14 120° | 13.7 |

**CC(=O)Nc1cnccc1/N=C\[C@@H]1CC[C@@H]2CCC[C@@H]2C1**

| conformer | shape | ΔE (kJ/mol) |
| --- | --- | --- |
| 1 | C1-C2-N4-C5 -178°; C2-N4-C5-C6 -11°; C9-C10-N11-C12 72°; N11-C12-C13-C14 -128°; C12 on C13 equatorial; C17 on C16 axial; C19 on C20 equatorial | 0.0 |
| 2 | C1-C2-N4-C5 178°; C2-N4-C5-C6 13°; C9-C10-N11-C12 -71°; N11-C12-C13-C14 -119°; C12 on C13 equatorial; C17 on C16 axial; C19 on C20 equatorial | 0.0 |
| 3 | C1-C2-N4-C5 178°; C2-N4-C5-C6 -14°; C9-C10-N11-C12 81°; N11-C12-C13-C14 -136°; C12 on C13 equatorial; C17 on C16 axial; C19 on C20 equatorial | 0.2 |
| 4 | C1-C2-N4-C5 -174°; C2-N4-C5-C6 4°; C9-C10-N11-C12 -59°; N11-C12-C13-C14 -126° | 11.0 |
| 5 | C1-C2-N4-C5 179°; C2-N4-C5-C6 -15°; C9-C10-N11-C12 78°; N11-C12-C13-C14 -137° | 11.6 |